# Reaction energies, calculated (isolated molecules, 298.15 K, ±3 kJ/mol)

{"reaction": "CC(=O)c1cccc(CCC#N)c1 + methane (C) = acetaldehyde (CC=O) + Cc1cccc(CCC#N)c1", "delta_h_kj_per_mol": 43.4}
{"reaction": "CC(=O)c1cccc(CCC#N)c1 + water (O) = CC(=O)c1cccc(CCC(N)=O)c1", "delta_h_kj_per_mol": -75.9}
{"reaction": "CC(=O)c1cccc(CCC#N)c1 + water (O) = CC(O)(O)c1cccc(CCC#N)c1", "delta_h_kj_per_mol": -13.0}
{"reaction": "CC(=O)c1cccc(CCC#N)c1 + chlorine (ClCl) = CC(=O)c1cccc(CC(Cl)C#N)c1 + hydrogen chloride (Cl)", "delta_h_kj_per_mol": -100.6}
{"reaction": "CC(=O)c1cccc(CCC#N)c1 + chlorine (ClCl) = CC(=O)c1cc(CCC#N)ccc1Cl + hydrogen chloride (Cl)", "delta_h_kj_per_mol": -104.1}
{"reaction": "CC(=O)c1cccc(CCC#N)c1 + hydrogen ([H][H]) = CC(O)c1cccc(CCC#N)c1", "delta_h_kj_per_mol": -52.3}
{"reaction": "CC(=O)c1cccc(CCC#N)c1 + methylamine (CN) = CN=C(C)c1cccc(CCC#N)c1 + water (O)", "delta_h_kj_per_mol": 1.5}
{"reaction": "CC(=O)c1cccc(CCC#N)c1 + methane (C) = hydrogen cyanide (C#N) + CCCc1cccc(C(C)=O)c1", "delta_h_kj_per_mol": 41.3}
{"reaction": "CC(=O)c1cccc(CCC(=O)O)c1 + methane (C) = ethane (CC) + O=Cc1cccc(CCC(=O)O)c1", "delta_h_kj_per_mol": 36.8}
{"reaction": "CC(=O)c1cccc(CCC(=O)O)c1 + methane (C) = acetaldehyde (CC=O) + Cc1cccc(CCC(=O)O)c1", "delta_h_kj_per_mol": 44.8}
{"reaction": "CC(=O)c1cccc(CCC(=O)O)c1 + methylamine (CN) = CNC(=O)CCc1cccc(C(C)=O)c1 + water (O)", "delta_h_kj_per_mol": -31.1}
{"reaction": "CC(=O)c1cccc(CCC(=O)O)c1 + water (O) = CC(O)(O)c1cccc(CCC(=O)O)c1", "delta_h_kj_per_mol": -11.0}
{"reaction": "CC(=O)c1cccc(CCC(=O)O)c1 + hydroxylamine (NO) = CC(=NO)c1cccc(CCC(=O)O)c1 + water (O)", "delta_h_kj_per_mol": -41.1}
{"reaction": "CC(=O)c1cccc(CCC(=O)O)c1 + hydrogen ([H][H]) = CC(O)c1cccc(CCC(=O)O)c1", "delta_h_kj_per_mol": -48.6}
{"reaction": "CC(=O)c1cccc(CCC(=O)O)c1 + nitric acid (O[N+](=O)[O-]) = CC(=O)c1cccc(CCC(=O)O)c1[N+](=O)[O-] + water (O)", "delta_h_kj_per_mol": -98.2}
{"reaction": "CC(=O)c1cccc(CCC(=O)O)c1 + methylamine (CN) = CN=C(C)c1cccc(CCC(=O)O)c1 + water (O)", "delta_h_kj_per_mol": 2.9}
{"reaction": "CC(C)(C)Cc1cccc(C=[N+]=[N-])c1 + chlorine (ClCl) = CC(C)(C)C(Cl)c1cccc(C=[N+]=[N-])c1 + hydrogen chloride (Cl)", "delta_h_kj_per_mol": -121.4}
{"reaction": "CC(C)(C)Cc1cccc(C=[N+]=[N-])c1 + chlorine (ClCl) = CC(C)(C)Cc1cccc(C=[N+]=[N-])c1Cl + hydrogen chloride (Cl)", "delta_h_kj_per_mol": -120.7}
{"reaction": "CC(C)(C)Cc1cccc(C=[N+]=[N-])c1 + chlorine (ClCl) = CC(C)(C)Cc1ccc(Cl)c(C=[N+]=[N-])c1 + hydrogen chloride (Cl)", "delta_h_kj_per_mol": -124.2}
{"reaction": "CC(C)(C)Cc1cccc(C=[N+]=[N-])c1 + nitric acid (O[N+](=O)[O-]) = CC(C)(C)Cc1cc(C=[N+]=[N-])ccc1[N+](=O)[O-] + water (O)", "delta_h_kj_per_mol": -118.9}
{"reaction": "CC(C)(C)Cc1cccc(C=[N+]=[N-])c1 + nitric acid (O[N+](=O)[O-]) = CC(C)(C)Cc1cc(C=[N+]=[N-])cc([N+](=O)[O-])c1 + water (O)", "delta_h_kj_per_mol": -129.3}
{"reaction": "CC(C)(C)Cc1cccc(C=[N+]=[N-])c1 + water (O) = CC(C)(C)Cc1cccc(CO)c1 + nitrogen (N#N)", "delta_h_kj_per_mol": -216.7}
{"reaction": "CC(C)(C)Cc1cccc(C=[N+]=[N-])c1 + methane (C) = neopentane (CC(C)(C)C) + Cc1cccc(C=[N+]=[N-])c1", "delta_h_kj_per_mol": 11.2}
{"reaction": "CC(C)(C)Cc1cccc(C=[N+]=[N-])c1 + chlorine (ClCl) = CC(C)(CCl)Cc1cccc(C=[N+]=[N-])c1 + hydrogen chloride (Cl)", "delta_h_kj_per_mol": -124.2}
{"reaction": "CC(C)(C)c1cccc(CO)c1 + nitric acid (O[N+](=O)[O-]) = CC(C)(C)c1ccc([N+](=O)[O-])c(CO)c1 + water (O)", "delta_h_kj_per_mol": -127.9}
{"reaction": "CC(C)(C)c1cccc(CO)c1 + nitric acid (O[N+](=O)[O-]) = CC(C)(C)c1cccc(CO)c1[N+](=O)[O-] + water (O)", "delta_h_kj_per_mol": -103.4}
{"reaction": "CC(C)(C)c1cccc(CO)c1 + chlorine (ClCl) = CC(C)(CCl)c1cccc(CO)c1 + hydrogen chloride (Cl)", "delta_h_kj_per_mol": -120.1}
{"reaction": "CC(C)(C)c1cccc(CO)c1 + chlorine (ClCl) = CC(C)(C)c1ccc(Cl)c(CO)c1 + hydrogen chloride (Cl)", "delta_h_kj_per_mol": -125.9}
{"reaction": "CC(C)(C)c1cccc(CO)c1 + chlorine (ClCl) = CC(C)(C)c1cccc(CO)c1Cl + hydrogen chloride (Cl)", "delta_h_kj_per_mol": -108.0}
{"reaction": "CC(C)(C)c1cccc(CO)c1 + methane (C) = methanol (CO) + Cc1cccc(C(C)(C)C)c1", "delta_h_kj_per_mol": 20.2}
{"reaction": "CC(C)(C)c1cccc(CO)c1 = CC(C)(C)c1cccc(C=O)c1 + hydrogen ([H][H])", "delta_h_kj_per_mol": 55.8}
{"reaction": "CC(C)(C)c1cccc(CO)c1 + chlorine (ClCl) = CC(C)(C)c1cccc(C(O)Cl)c1 + hydrogen chloride (Cl)", "delta_h_kj_per_mol": -138.8}
{"reaction": "CC(C)(C)c1cccc(COC(F)(F)F)c1 + chlorine (ClCl) = CC(C)(C)c1cc(Cl)cc(COC(F)(F)F)c1 + hydrogen chloride (Cl)", "delta_h_kj_per_mol": -122.8}
{"reaction": "CC(C)(C)c1cccc(COC(F)(F)F)c1 + nitric acid (O[N+](=O)[O-]) = CC(C)(C)c1ccc([N+](=O)[O-])c(COC(F)(F)F)c1 + water (O)", "delta_h_kj_per_mol": -121.8}
{"reaction": "CC(C)(C)c1cccc(COC(F)(F)F)c1 + nitric acid (O[N+](=O)[O-]) = CC(C)(C)c1cccc(COC(F)(F)F)c1[N+](=O)[O-] + water (O)", "delta_h_kj_per_mol": -93.5}
{"reaction": "CC(C)(C)c1cccc(COC(F)(F)F)c1 + chlorine (ClCl) = CC(C)(C)c1cccc(COC(F)(F)F)c1Cl + hydrogen chloride (Cl)", "delta_h_kj_per_mol": -107.0}
{"reaction": "CC(C)(C)c1cccc(COC(F)(F)F)c1 + chlorine (ClCl) = CC(C)(CCl)c1cccc(COC(F)(F)F)c1 + hydrogen chloride (Cl)", "delta_h_kj_per_mol": -119.2}
{"reaction": "CC(C)(C)c1cccc(COC(F)(F)F)c1 + methane (C) = isobutane (CC(C)C) + Cc1cccc(COC(F)(F)F)c1", "delta_h_kj_per_mol": 13.0}
{"reaction": "CC(C)(C)c1cccc(COC(F)(F)F)c1 + methane (C) = ethane (CC) + CC(C)c1cccc(COC(F)(F)F)c1", "delta_h_kj_per_mol": 15.7}
{"reaction": "CC(C)(C)c1cccc(COC(F)(F)F)c1 + chlorine (ClCl) = CC(C)(C)c1cccc(C(Cl)OC(F)(F)F)c1 + hydrogen chloride (Cl)", "delta_h_kj_per_mol": -117.5}
{"reaction": "CC(C)Cc1cccc(C(=O)N=[N+]=[N-])c1 + nitric acid (O[N+](=O)[O-]) = CC(C)Cc1cccc(C(=O)N=[N+]=[N-])c1[N+](=O)[O-] + water (O)", "delta_h_kj_per_mol": -93.3}
{"reaction": "CC(C)Cc1cccc(C(=O)N=[N+]=[N-])c1 + methane (C) = Cc1cccc(CC(C)C)c1 + [N-]=[N+]=NC=O", "delta_h_kj_per_mol": 48.2}
{"reaction": "CC(C)Cc1cccc(C(=O)N=[N+]=[N-])c1 + methane (C) = ethane (CC) + CCCc1cccc(C(=O)N=[N+]=[N-])c1", "delta_h_kj_per_mol": 19.6}
{"reaction": "CC(C)Cc1cccc(C(=O)N=[N+]=[N-])c1 + chlorine (ClCl) = CC(C)Cc1cccc(C(=O)N=[N+]=[N-])c1Cl + hydrogen chloride (Cl)", "delta_h_kj_per_mol": -99.9}
{"reaction": "CC(C)Cc1cccc(C(=O)N=[N+]=[N-])c1 + nitric acid (O[N+](=O)[O-]) = CC(C)Cc1ccc([N+](=O)[O-])c(C(=O)N=[N+]=[N-])c1 + water (O)", "delta_h_kj_per_mol": -96.3}
{"reaction": "CC(C)Cc1cccc(C(=O)N=[N+]=[N-])c1 + acetylene (C#C) = CC(C)Cc1cccc(C(=O)n2ccnn2)c1", "delta_h_kj_per_mol": -238.3}
{"reaction": "CC(C)Cc1cccc(C(=O)N=[N+]=[N-])c1 + hydrogen ([H][H]) = CC(C)Cc1cccc(C(N)=O)c1 + nitrogen (N#N)", "delta_h_kj_per_mol": -341.2}
{"reaction": "CC(C)Cc1cccc(C(=O)N=[N+]=[N-])c1 + chlorine (ClCl) = CC(CCl)Cc1cccc(C(=O)N=[N+]=[N-])c1 + hydrogen chloride (Cl)", "delta_h_kj_per_mol": -122.5}
{"reaction": "CC(C)Cc1cccc(C=O)c1 + water (O) = CC(C)Cc1cccc(C(O)O)c1", "delta_h_kj_per_mol": -12.8}
{"reaction": "CC(C)Cc1cccc(C=O)c1 + chlorine (ClCl) = CC(C)C(Cl)c1cccc(C=O)c1 + hydrogen chloride (Cl)", "delta_h_kj_per_mol": -123.5}
{"reaction": "CC(C)Cc1cccc(C=O)c1 + methane (C) = isobutane (CC(C)C) + Cc1cccc(C=O)c1", "delta_h_kj_per_mol": 13.7}
{"reaction": "CC(C)Cc1cccc(C=O)c1 + chlorine (ClCl) = CC(C)Cc1cc(Cl)cc(C=O)c1 + hydrogen chloride (Cl)", "delta_h_kj_per_mol": -121.3}
{"reaction": "CC(C)Cc1cccc(C=O)c1 + hydrogen cyanide (C#N) = CC(C)Cc1cccc(C(O)C#N)c1", "delta_h_kj_per_mol": -37.8}
{"reaction": "CC(C)Cc1cccc(C=O)c1 + nitric acid (O[N+](=O)[O-]) = CC(C)Cc1cc(C=O)ccc1[N+](=O)[O-] + water (O)", "delta_h_kj_per_mol": -112.0}
{"reaction": "CC(C)Cc1cccc(C=O)c1 + methylamine (CN) = CN=Cc1cccc(CC(C)C)c1 + water (O)", "delta_h_kj_per_mol": -21.1}
{"reaction": "CC(C)Cc1cccc(C=O)c1 + chlorine (ClCl) = CC(C)(Cl)Cc1cccc(C=O)c1 + hydrogen chloride (Cl)", "delta_h_kj_per_mol": -138.6}
{"reaction": "CC(C)Cc1cccc(N=[N+]=[N-])c1 + chlorine (ClCl) = CC(C)Cc1cc(Cl)cc(N=[N+]=[N-])c1 + hydrogen chloride (Cl)", "delta_h_kj_per_mol": -121.8}
{"reaction": "CC(C)Cc1cccc(N=[N+]=[N-])c1 + nitric acid (O[N+](=O)[O-]) = CC(C)Cc1cc(N=[N+]=[N-])cc([N+](=O)[O-])c1 + water (O)", "delta_h_kj_per_mol": -124.7}
{"reaction": "CC(C)Cc1cccc(N=[N+]=[N-])c1 + nitric acid (O[N+](=O)[O-]) = CC(C)Cc1ccc([N+](=O)[O-])c(N=[N+]=[N-])c1 + water (O)", "delta_h_kj_per_mol": -95.3}
{"reaction": "CC(C)Cc1cccc(N=[N+]=[N-])c1 + methane (C) = ethane (CC) + CCCc1cccc(N=[N+]=[N-])c1", "delta_h_kj_per_mol": 19.8}
{"reaction": "CC(C)Cc1cccc(N=[N+]=[N-])c1 + chlorine (ClCl) = CC(C)(Cl)Cc1cccc(N=[N+]=[N-])c1 + hydrogen chloride (Cl)", "delta_h_kj_per_mol": -136.9}
{"reaction": "CC(C)Cc1cccc(N=[N+]=[N-])c1 + chlorine (ClCl) = CC(C)C(Cl)c1cccc(N=[N+]=[N-])c1 + hydrogen chloride (Cl)", "delta_h_kj_per_mol": -123.2}
{"reaction": "CC(C)Cc1cccc(N=[N+]=[N-])c1 + chlorine (ClCl) = CC(C)Cc1cc(N=[N+]=[N-])ccc1Cl + hydrogen chloride (Cl)", "delta_h_kj_per_mol": -123.0}
{"reaction": "CC(C)Cc1cccc(N=[N+]=[N-])c1 + hydrogen ([H][H]) = CC(C)Cc1cccc(N)c1 + nitrogen (N#N)", "delta_h_kj_per_mol": -326.3}
{"reaction": "CC(C)Cc1cccc(ON=O)c1 + nitric acid (O[N+](=O)[O-]) = CC(C)Cc1cccc(ON=O)c1[N+](=O)[O-] + water (O)", "delta_h_kj_per_mol": -103.9}
{"reaction": "CC(C)Cc1cccc(ON=O)c1 + methane (C) = ethane (CC) + CCCc1cccc(ON=O)c1", "delta_h_kj_per_mol": 19.8}
{"reaction": "CC(C)Cc1cccc(ON=O)c1 + chlorine (ClCl) = CC(CCl)Cc1cccc(ON=O)c1 + hydrogen chloride (Cl)", "delta_h_kj_per_mol": -123.2}
{"reaction": "CC(C)Cc1cccc(ON=O)c1 + nitric acid (O[N+](=O)[O-]) = CC(C)Cc1cc(ON=O)cc([N+](=O)[O-])c1 + water (O)", "delta_h_kj_per_mol": -124.6}
{"reaction": "CC(C)Cc1cccc(ON=O)c1 + chlorine (ClCl) = CC(C)Cc1cccc(ON=O)c1Cl + hydrogen chloride (Cl)", "delta_h_kj_per_mol": -115.7}
{"reaction": "CC(C)Cc1cccc(ON=O)c1 + chlorine (ClCl) = CC(C)Cc1ccc(Cl)c(ON=O)c1 + hydrogen chloride (Cl)", "delta_h_kj_per_mol": -113.9}
{"reaction": "CC(C)Cc1cccc(ON=O)c1 + water (O) = CC(C)Cc1cccc(O)c1 + O=NO", "delta_h_kj_per_mol": 6.3}
{"reaction": "CC(C)Cc1cccc(ON=O)c1 + chlorine (ClCl) = CC(C)(Cl)Cc1cccc(ON=O)c1 + hydrogen chloride (Cl)", "delta_h_kj_per_mol": -138.0}
{"reaction": "CC(C)c1cccc(CCCO)c1 + chlorine (ClCl) = CC(C)c1ccc(Cl)c(CCCO)c1 + hydrogen chloride (Cl)", "delta_h_kj_per_mol": -126.8}
{"reaction": "CC(C)c1cccc(CCCO)c1 + nitric acid (O[N+](=O)[O-]) = CC(C)c1ccc([N+](=O)[O-])c(CCCO)c1 + water (O)", "delta_h_kj_per_mol": -121.9}
{"reaction": "CC(C)c1cccc(CCCO)c1 + chlorine (ClCl) = CC(C)c1cccc(C(Cl)CCO)c1 + hydrogen chloride (Cl)", "delta_h_kj_per_mol": -126.6}
{"reaction": "CC(C)c1cccc(CCCO)c1 + nitric acid (O[N+](=O)[O-]) = CC(C)c1cccc(CCCO)c1[N+](=O)[O-] + water (O)", "delta_h_kj_per_mol": -120.0}
{"reaction": "CC(C)c1cccc(CCCO)c1 = C=CCc1cccc(C(C)C)c1 + water (O)", "delta_h_kj_per_mol": 37.9}
{"reaction": "CC(C)c1cccc(CCCO)c1 + methane (C) = CCCc1cccc(C(C)C)c1 + methanol (CO)", "delta_h_kj_per_mol": 25.9}
{"reaction": "CC(C)c1cccc(CCCO)c1 = CC(C)c1cccc(CCC=O)c1 + hydrogen ([H][H])", "delta_h_kj_per_mol": 70.7}
{"reaction": "CC(C)c1cccc(CCCO)c1 + chlorine (ClCl) = CC(CCl)c1cccc(CCCO)c1 + hydrogen chloride (Cl)", "delta_h_kj_per_mol": -123.3}
{"reaction": "CC(C)c1cccc(CS)c1 + nitric acid (O[N+](=O)[O-]) = CC(C)c1cc(CS)cc([N+](=O)[O-])c1 + water (O)", "delta_h_kj_per_mol": -129.4}
{"reaction": "CC(C)c1cccc(CS)c1 + methane (C) = propane (CCC) + Cc1cccc(CS)c1", "delta_h_kj_per_mol": 16.2}
{"reaction": "CC(C)c1cccc(CS)c1 + chlorine (ClCl) = CC(C)c1cc(Cl)cc(CS)c1 + hydrogen chloride (Cl)", "delta_h_kj_per_mol": -124.5}
{"reaction": "CC(C)c1cccc(CS)c1 + chlorine (ClCl) = CC(C)c1cccc(CS)c1Cl + hydrogen chloride (Cl)", "delta_h_kj_per_mol": -123.9}
{"reaction": "CC(C)c1cccc(CS)c1 + chlorine (ClCl) = CC(C)c1cccc(C(S)Cl)c1 + hydrogen chloride (Cl)", "delta_h_kj_per_mol": -115.8}
{"reaction": "CC(C)c1cccc(CS)c1 + nitric acid (O[N+](=O)[O-]) = CC(C)c1ccc([N+](=O)[O-])c(CS)c1 + water (O)", "delta_h_kj_per_mol": -122.2}
{"reaction": "CC(C)c1cccc(CS)c1 + chlorine (ClCl) = CC(C)(Cl)c1cccc(CS)c1 + hydrogen chloride (Cl)", "delta_h_kj_per_mol": -130.6}
{"reaction": "CCCc1cccc(C(=O)N=[N+]=[N-])c1 + acetylene (C#C) = CCCc1cccc(C(=O)n2ccnn2)c1", "delta_h_kj_per_mol": -238.0}
{"reaction": "CCCc1cccc(C(=O)N=[N+]=[N-])c1 + chlorine (ClCl) = CCCc1cc(Cl)cc(C(=O)N=[N+]=[N-])c1 + hydrogen chloride (Cl)", "delta_h_kj_per_mol": -121.0}
{"reaction": "CCCc1cccc(C(=O)N=[N+]=[N-])c1 + chlorine (ClCl) = CCC(Cl)c1cccc(C(=O)N=[N+]=[N-])c1 + hydrogen chloride (Cl)", "delta_h_kj_per_mol": -125.4}
{"reaction": "CCCc1cccc(C(=O)N=[N+]=[N-])c1 + nitric acid (O[N+](=O)[O-]) = CCCc1ccc([N+](=O)[O-])c(C(=O)N=[N+]=[N-])c1 + water (O)", "delta_h_kj_per_mol": -96.2}
{"reaction": "CCCc1cccc(C(=O)N=[N+]=[N-])c1 + chlorine (ClCl) = CC(Cl)Cc1cccc(C(=O)N=[N+]=[N-])c1 + hydrogen chloride (Cl)", "delta_h_kj_per_mol": -132.3}
{"reaction": "CCCc1cccc(C(=O)N=[N+]=[N-])c1 + hydrogen ([H][H]) = CCCc1cccc(C(N)=O)c1 + nitrogen (N#N)", "delta_h_kj_per_mol": -341.1}
{"reaction": "CCCc1cccc(C(=O)N=[N+]=[N-])c1 = CCCc1cccc(N=C=O)c1 + nitrogen (N#N)", "delta_h_kj_per_mol": -228.9}
{"reaction": "CCCc1cccc(C(=O)N=[N+]=[N-])c1 + methane (C) = propane (CCC) + Cc1cccc(C(=O)N=[N+]=[N-])c1", "delta_h_kj_per_mol": 12.7}